## Proton affinities of C=C(C)C(N)=O (computed, isolated molecules, 298.15 K, machine-learned potential, ±1.8 kJ/mol)

ion formed: atom | proton affinity (kJ/mol)
C=C(C)C(N)=[OH+]: O | 881